Calculated isomers (gas phase, 298.15 K)

C4H4N4 (±0.008 eV)

{"isomer": "N#CC/C=C\\N=[N+]=[N-]", "relative_enthalpy_ev": 0.002}
{"isomer": "N#CC/C=C/N=[N+]=[N-]", "relative_enthalpy_ev": 0.000}

C11H11F2N3O (±0.03 eV)

{"isomer": "O=C(c1cncnn1)[C@]12CCC[C@@]1(C(F)F)C2", "relative_enthalpy_ev": 0.934}
{"isomer": "CN(c1cn[nH]c1)c1cccc(O)c1C(F)F", "relative_enthalpy_ev": 0.000}

C5H5NO5 (±0.009 eV)

{"isomer": "O=CC(=O)/C=C\\[C@H](O)[N+](=O)[O-]", "relative_enthalpy_ev": 0.086}
{"isomer": "O=CC(=O)/C=C/[C@H](O)[N+](=O)[O-]", "relative_enthalpy_ev": 0.000}

C14H16O (±0.011 eV)

{"isomer": "CC#C[C@H]1CC[C@@H](Oc2ccccc2)C1", "relative_enthalpy_ev": 0.017}
{"isomer": "CC#C[C@H]1CC[C@H](Oc2ccccc2)C1", "relative_enthalpy_ev": 0.000}